Conformers, calculated (isolated molecules, atoms numbered as in the SMILES, hydrogens last, ±0.1 kcal/mol):

[N-]=[N+]=CCc1ccc(F)cc1

| conformer | shape | energy above the lowest (kcal/mol) |
| --- | --- | --- |
| 1 | N2-C3-C4-C5 -112°; C3-C4-C5-C6 -134° | 0.00 |
| 2 | N2-C3-C4-C5 -1°; C3-C4-C5-C6 -87° | 0.24 |

18
[N-]=[N+]=CCc1ccc(F)cc1 conformer 1, 0.00 kcal/mol
N -2.4202 3.0955 -1.8342
N -1.6760 2.7498 -1.0405
C -0.8126 2.3562 -0.1584
C 0.3805 1.5530 -0.5828
C 0.3605 0.1222 -0.0899
C 1.4986 -0.4472 0.4744
C 1.5041 -1.7700 0.9074
C 0.3481 -2.5116 0.7641
F 0.3385 -3.7888 1.1814
C -0.8044 -1.9817 0.2108
C -0.7887 -0.6591 -0.2120
H -1.0569 2.5796 0.8661
H 0.4310 1.5634 -1.6736
H 1.2938 2.0339 -0.2286
H 2.3961 0.1480 0.5811
H 2.3801 -2.2200 1.3499
H -1.6874 -2.5965 0.1213
H -1.6852 -0.2269 -0.6364

18
[N-]=[N+]=CCc1ccc(F)cc1 conformer 2, 0.24 kcal/mol
N 0.4981 2.8435 -0.8347
N -0.0931 2.5459 0.0950
C -0.7590 2.1808 1.1442
C -0.9318 0.7175 1.4714
C -0.2812 -0.1801 0.4548
C -0.9764 -0.5791 -0.6854
C -0.3709 -1.3702 -1.6546
C 0.9447 -1.7507 -1.4644
F 1.5382 -2.5175 -2.3937
C 1.6696 -1.3712 -0.3504
C 1.0447 -0.5806 0.6072
H -1.1650 2.9807 1.7395
H -0.5096 0.5151 2.4581
H -1.9975 0.4868 1.5311
H -2.0045 -0.2689 -0.8180
H -0.8987 -1.6896 -2.5406
H 2.6952 -1.6914 -0.2437
H 1.5973 -0.2707 1.4843

C#CCBCCCl

| conformer | shape | energy above the lowest (kcal/mol) |
| --- | --- | --- |
| 1 | C2-C3-B4-C5 -6°; C3-B4-C5-C6 -163°; B4-C5-C6-Cl7 64° | 0.00 |
| 2 | C2-C3-B4-C5 -1°; C3-B4-C5-C6 -179°; B4-C5-C6-Cl7 -180° | 0.20 |
| 3 | C2-C3-B4-C5 -14°; C3-B4-C5-C6 -57°; B4-C5-C6-Cl7 -53° | 0.79 |
| 4 | C2-C3-B4-C5 -88°; C3-B4-C5-C6 5°; B4-C5-C6-Cl7 -178° | 0.98 |
| 5 | C2-C3-B4-C5 -149°; C3-B4-C5-C6 -8°; B4-C5-C6-Cl7 -64° | 1.23 |

15
C#CCBCCCl conformer 1, 0.00 kcal/mol
C -2.3811 -0.6675 1.8099
C -1.3397 -1.1047 1.3871
C -0.0669 -1.5804 0.8603
B 0.7738 -0.5512 0.0236
C 0.2294 0.8564 -0.3660
C 0.9750 1.5615 -1.4776
Cl 0.8281 0.6259 -3.0014
H -3.3022 -0.3002 2.1874
H 0.5504 -1.9928 1.6627
H -0.2361 -2.4309 0.1865
H 1.8801 -0.8772 -0.2868
H -0.8421 0.8217 -0.5749
H 0.3100 1.4568 0.5543
H 0.5821 2.5497 -1.6946
H 2.0390 1.6329 -1.2704

15
C#CCBCCCl conformer 2, 0.20 kcal/mol
C -0.5724 -2.7658 -1.1389
C -0.2165 -2.2119 -0.1289
C 0.2066 -1.4955 1.0676
B 0.2890 0.0691 0.9573
C -0.0455 0.8244 -0.3632
C 0.1005 2.3268 -0.2995
Cl -0.3173 3.1076 -1.8581
H -0.8842 -3.2675 -2.0208
H 1.1904 -1.8517 1.3942
H -0.4541 -1.7369 1.9075
H 0.6251 0.6584 1.9423
H -1.0630 0.5464 -0.6628
H 0.5783 0.4080 -1.1627
H -0.5586 2.7654 0.4440
H 1.1216 2.6233 -0.0780

15
C#CCBCCCl conformer 3, 0.79 kcal/mol
C -0.8312 2.5070 0.2292
C -1.0291 1.3741 0.5931
C -1.2286 0.0019 1.0431
B -0.0268 -1.0017 0.8858
C 1.2353 -0.6887 0.0036
C 0.8455 -0.3893 -1.4345
Cl -0.1780 -1.7227 -2.0840
H -0.6746 3.5072 -0.0890
H -1.5690 -0.0036 2.0816
H -2.0539 -0.4579 0.4827
H -0.1247 -2.0338 1.4743
H 1.7189 0.2133 0.3994
H 1.9654 -1.4960 0.0242
H 0.2471 0.5114 -1.5141
H 1.7036 -0.3211 -2.0953

15
C#CCBCCCl conformer 4, 0.98 kcal/mol
C 0.5352 -2.5990 -0.5772
C -0.3837 -1.8295 -0.4291
C -1.3843 -0.7666 -0.3210
B -0.5399 0.3846 -0.9939
C 0.4308 1.3183 -0.1989
C 0.6325 1.0012 1.2646
Cl 1.7214 2.1855 2.0562
H 1.3095 -3.3169 -0.6878
H -2.2799 -1.0424 -0.8734
H -1.6391 -0.6061 0.7255
H -0.6112 0.5122 -2.1763
H 1.3945 1.3639 -0.7125
H 0.0214 2.3318 -0.3051
H -0.2982 1.0365 1.8234
H 1.0911 0.0266 1.4055